Calculated geometry and vibrations (isolated molecules, Å, at the energy minimum):

OCC/C=C\C=C/c1ccco1, C10H12O2

24
OCC/C=C\C=C/c1ccco1 C10H12O2
C 0.474 -2.192 -0.935
C -0.686 0.599 -0.031
H 1.395 1.084 -0.392
C -1.116 1.831 0.305
O 0.995 2.367 2.320
H -0.886 3.925 0.015
C -0.295 3.081 0.376
C 0.137 3.371 1.812
H -2.232 -3.852 -0.710
H 0.704 4.298 1.852
H 1.983 -3.607 -1.611
H -1.400 -0.210 -0.016
H 0.594 3.013 -0.248
C 0.964 -3.405 -1.331
H -2.156 1.932 0.596
C 1.151 -0.928 -0.800
H -0.120 -5.367 -1.547
C -0.128 -4.321 -1.298
O -0.859 -2.308 -0.659
H -0.746 3.486 2.449
C -1.202 -3.604 -0.885
C 0.674 0.278 -0.421
H 0.551 1.522 2.206
H 2.202 -0.991 -1.052

Frequencies (harmonic, cm-1): 29, 40, 60, 108, 127, 193, 208, 259, 278, 366, 405, 452, 509, 550, 604, 645, 679, 746, 748, 771, 808, 831, 860, 881, 901, 902, 942, 981, 1004, 1018, 1029, 1041, 1092, 1106, 1133, 1184, 1201, 1223, 1242, 1252, 1292, 1319, 1346, 1382, 1397, 1426, 1430, 1457, 1493, 1518, 1531, 1588, 1657, 1682, 3007, 3047, 3102, 3109, 3150, 3172, 3192, 3216, 3258, 3269, 3292, 3799
Zero-point energy: 125.1 kcal/mol
Entropy at 298.15 K (vibrations below 60 cm^-1 counted as 60): 450.1 J/(mol K)
Rotational constants (GHz): 2.748, 0.365, 0.347

OCC/C=C/C=C/c1cccs1, C10H12OS

24
OCC/C=C/C=C/c1cccs1 C10H12OS
H 1.278 -0.194 0.482
C 0.741 -3.346 3.606
C -0.171 1.060 -0.533
H 1.511 1.980 -3.903
C 0.219 0.034 0.410
C -1.228 -2.318 2.964
C 0.296 2.774 -2.306
H -2.286 -2.106 2.960
C -0.341 -1.662 2.144
H -1.231 1.289 -0.601
C -0.661 -0.629 1.183
S 1.264 -2.240 2.407
C -0.609 -3.282 3.802
H 1.455 -3.984 4.099
H 1.752 1.506 -1.229
H -1.716 -0.387 1.103
H -0.747 3.059 -2.157
C 0.694 1.741 -1.301
H 0.912 3.669 -2.192
O -0.387 1.150 -3.993
H -1.136 -3.897 4.513
H 0.192 3.020 -4.447
H -0.264 0.513 -3.283
C 0.463 2.249 -3.729

Frequencies (harmonic, cm-1): 29, 43, 66, 70, 135, 171, 190, 236, 298, 320, 345, 382, 410, 491, 516, 535, 585, 643, 701, 706, 766, 801, 836, 869, 873, 884, 915, 923, 954, 1005, 1014, 1063, 1092, 1099, 1120, 1168, 1198, 1217, 1236, 1249, 1284, 1322, 1329, 1335, 1365, 1380, 1401, 1429, 1472, 1480, 1520, 1559, 1663, 1695, 3004, 3034, 3091, 3107, 3129, 3136, 3143, 3151, 3209, 3227, 3255, 3802
Zero-point energy: 122.5 kcal/mol
Entropy at 298.15 K (vibrations below 60 cm^-1 counted as 60): 467.4 J/(mol K)
Rotational constants (GHz): 2.711, 0.246, 0.241

OCC/C=C/C=C\c1cccs1, C10H12OS

24
OCC/C=C/C=C\c1cccs1 C10H12OS
C -3.288 -2.983 -0.776
O 1.830 0.971 2.529
H -2.600 1.089 -2.045
H -1.202 -1.003 0.910
C 2.827 0.840 0.308
C -1.844 0.570 -1.468
H 2.788 -0.249 0.344
H 0.502 -0.402 -0.366
C -2.218 -0.752 -0.982
C 0.509 0.649 -0.629
C -2.460 -2.702 0.274
C -1.852 -1.425 0.160
H 1.028 1.187 2.044
H -2.298 -3.376 1.100
H -3.871 -3.872 -0.944
H 1.616 2.428 -0.642
H 3.729 1.131 -0.237
H 3.007 2.470 1.712
C 2.927 1.378 1.733
S -3.332 -1.697 -1.901
H 3.816 0.985 2.221
H -0.563 2.197 -1.684
C 1.613 1.373 -0.380
C -0.665 1.195 -1.282

Frequencies (harmonic, cm-1): 25, 33, 70, 85, 143, 189, 204, 216, 272, 323, 383, 427, 445, 496, 525, 551, 584, 635, 710, 755, 765, 794, 842, 859, 872, 884, 919, 924, 974, 1004, 1018, 1063, 1085, 1094, 1103, 1142, 1144, 1204, 1220, 1250, 1282, 1311, 1331, 1359, 1380, 1393, 1429, 1442, 1476, 1482, 1520, 1564, 1642, 1694, 3007, 3037, 3093, 3108, 3129, 3151, 3168, 3173, 3216, 3229, 3255, 3801
Zero-point energy: 122.8 kcal/mol
Entropy at 298.15 K (vibrations below 60 cm^-1 counted as 60): 462.1 J/(mol K)
Rotational constants (GHz): 1.781, 0.332, 0.295

OCC/C=C\C=C\c1cccs1, C10H12OS

24
OCC/C=C\C=C\c1cccs1 C10H12OS
H -0.165 -0.280 0.605
C 1.617 3.362 -0.044
H -2.822 -2.873 0.596
H -0.798 -4.262 0.728
C 2.740 2.832 1.906
C 2.568 3.769 0.926
H 3.393 2.876 2.760
S 1.750 1.457 1.654
C -1.477 -0.371 -1.136
H 3.098 4.708 0.901
H -1.368 -4.169 -0.941
O 0.357 -3.124 -0.457
C 1.076 2.124 0.211
C -0.477 0.246 -0.289
H 1.331 3.952 -0.902
H 0.252 -2.458 -1.143
H -1.736 0.175 -2.037
C -0.935 -3.591 -0.117
C -2.109 -1.536 -0.898
H -2.828 -1.875 -1.635
H -0.233 1.959 -1.480
C -1.872 -2.448 0.265
H -1.440 -1.913 1.109
C 0.079 1.439 -0.580

Frequencies (harmonic, cm-1): 29, 30, 72, 85, 133, 158, 205, 249, 300, 316, 383, 406, 426, 494, 547, 587, 602, 635, 708, 712, 763, 771, 830, 858, 873, 873, 905, 914, 963, 1004, 1011, 1062, 1065, 1093, 1099, 1149, 1201, 1220, 1236, 1255, 1279, 1306, 1331, 1348, 1381, 1384, 1424, 1445, 1473, 1492, 1519, 1558, 1650, 1684, 3006, 3047, 3101, 3108, 3141, 3148, 3162, 3169, 3209, 3226, 3254, 3800
Zero-point energy: 122.8 kcal/mol
Entropy at 298.15 K (vibrations below 60 cm^-1 counted as 60): 462.1 J/(mol K)
Rotational constants (GHz): 1.892, 0.340, 0.306

OCC/C=C/C=C/c1ccncc1, C11H13NO

26
OCC/C=C/C=C/c1ccncc1 C11H13NO
C -3.136 1.236 -1.540
C -0.028 0.225 0.267
C 1.408 0.276 0.083
C 4.293 -1.593 0.473
H -2.520 -0.271 1.416
C -2.358 0.696 -0.516
H 5.374 -1.573 0.355
C 2.291 -0.199 0.975
O 3.777 -2.097 -0.744
C -4.431 0.204 0.595
H -5.132 1.642 -2.222
H 2.819 -2.021 -0.707
H -0.385 -0.229 1.185
H -4.973 -0.202 1.439
C 3.772 -0.191 0.778
C -0.901 0.710 -0.634
H 4.036 0.469 -0.048
H 1.916 -0.663 1.884
H 4.270 0.175 1.679
N -5.180 0.721 -0.386
H -0.507 1.158 -1.540
C -4.521 1.225 -1.431
H -2.667 1.663 -2.417
H 1.774 0.739 -0.828
C -3.046 0.166 0.580
H 4.057 -2.266 1.304

Frequencies (harmonic, cm-1): 19, 41, 55, 73, 132, 168, 192, 239, 287, 308, 328, 381, 383, 419, 494, 533, 549, 620, 677, 745, 798, 832, 858, 872, 881, 895, 926, 962, 980, 1003, 1006, 1008, 1020, 1089, 1091, 1108, 1120, 1170, 1201, 1219, 1234, 1248, 1264, 1278, 1328, 1333, 1341, 1363, 1381, 1386, 1428, 1445, 1480, 1520, 1531, 1598, 1641, 1669, 1699, 3006, 3037, 3094, 3109, 3130, 3143, 3147, 3159, 3171, 3173, 3191, 3202, 3809
Zero-point energy: 136.1 kcal/mol
Entropy at 298.15 K (vibrations below 60 cm^-1 counted as 60): 471.2 J/(mol K)
Rotational constants (GHz): 2.808, 0.231, 0.227

OCC/C=C\C=C/c1ccncc1, C11H13NO

26
OCC/C=C\C=C/c1ccncc1 C11H13NO
C 2.556 -2.259 0.172
H 0.268 0.719 -1.026
N 4.441 -1.139 -0.812
H -1.475 2.262 -1.350
C -1.525 1.625 -0.473
O -3.758 -0.314 -0.293
C 3.804 -2.251 -0.435
H -2.964 -0.474 -0.811
H -1.361 -0.381 1.371
C -0.533 0.733 -0.298
H -4.821 1.241 0.404
C 3.817 0.016 -0.569
H 2.097 -3.197 0.455
C -0.466 -0.243 0.778
H 0.441 -1.803 1.820
H -2.568 1.397 1.393
H 4.349 0.913 -0.861
H -2.968 2.855 0.493
C 0.578 -1.050 1.053
H -4.155 1.504 -1.210
C -2.735 1.793 0.392
C 1.895 -1.051 0.402
C 2.567 0.115 0.028
H 4.320 -3.183 -0.627
C -3.943 1.088 -0.220
H 2.139 1.087 0.225

Frequencies (harmonic, cm-1): 27, 46, 52, 86, 129, 176, 216, 235, 281, 355, 387, 393, 422, 469, 503, 570, 594, 673, 699, 755, 772, 804, 810, 856, 871, 891, 904, 984, 991, 1004, 1006, 1009, 1022, 1038, 1089, 1091, 1107, 1133, 1198, 1218, 1225, 1243, 1248, 1278, 1296, 1346, 1360, 1384, 1396, 1425, 1440, 1476, 1493, 1518, 1530, 1591, 1633, 1650, 1690, 3010, 3048, 3104, 3112, 3148, 3158, 3171, 3173, 3177, 3188, 3193, 3205, 3806
Zero-point energy: 136.6 kcal/mol
Entropy at 298.15 K (vibrations below 60 cm^-1 counted as 60): 463.5 J/(mol K)
Rotational constants (GHz): 2.301, 0.307, 0.287